Computed bond lengths and angles (isolated molecules, atoms numbered as in the SMILES, hydrogens last)

O=C(NCC[C@@H]1C[C@@H]2[C@@H]3CCCC[C@H]3C[C@H]12)c1ncncc1F

bond: length (Å)
O1=C2: 1.220
C2-N3: 1.345
N3-C4: 1.450
C4-C5: 1.523
C5-C6: 1.514
C6-C7: 1.546
C7-C8: 1.549
C8-C9: 1.522
C9-C10: 1.518
C10-C11: 1.531
C11-C12: 1.530
C12-C13: 1.530
C13-C14: 1.517
C14-C15: 1.527
C15-C16: 1.538
C2-C17: 1.508
C17:N18: 1.340
N18:C19: 1.326
C19:N20: 1.334
N20:C21: 1.329
C21:C22: 1.388
C22-F23: 1.324
C16-C6: 1.559
C22:C17: 1.388
C16-C8: 1.567
C14-C9: 1.529
N3-H24: 1.006
C4-H25: 1.090
C4-H26: 1.090
C5-H27: 1.094
C5-H28: 1.092
C6-H29: 1.093
C7-H30: 1.088
C7-H31: 1.091
C8-H32: 1.089
C9-H33: 1.099
C10-H34: 1.094
C10-H35: 1.092
C11-H36: 1.094
C11-H37: 1.091
C12-H38: 1.091
C12-H39: 1.095
C13-H40: 1.095
C13-H41: 1.092
C14-H42: 1.098
C15-H43: 1.091
C15-H44: 1.094
C16-H45: 1.089
C19-H46: 1.081
C21-H47: 1.082

angle: value (degrees)
O1-C2-N3: 124.6
O1-C2-C17: 122.0
N3-C2-C17: 113.4
C2-N3-C4: 120.8
N3-C4-C5: 112.7
C4-C5-C6: 111.9
C5-C6-C7: 117.4
C5-C6-C16: 119.1
C7-C6-C16: 90.1
C6-C7-C8: 90.1
C7-C8-C9: 116.9
C7-C8-C16: 89.6
C9-C8-C16: 105.4
C8-C9-C10: 119.6

O=C(NCC[C@@H]1C[C@@H]2[C@H]3CCCC[C@@H]3C[C@@H]12)c1ncncc1F

bond: length (Å)
O1=C2: 1.220
C2-N3: 1.343
N3-C4: 1.451
C4-C5: 1.524
C5-C6: 1.513
C6-C7: 1.569
C7-C8: 1.549
C8-C9: 1.515
C9-C10: 1.516
C10-C11: 1.532
C11-C12: 1.531
C12-C13: 1.532
C13-C14: 1.517
C14-C15: 1.568
C15-C16: 1.527
C2-C17: 1.510
C17:N18: 1.340
N18:C19: 1.326
C19:N20: 1.334
N20:C21: 1.329
C21:C22: 1.388
C22-F23: 1.324
C16-C6: 1.555
C22:C17: 1.388
C16-C8: 1.515
C14-C9: 1.560
N3-H24: 1.006
C4-H25: 1.090
C4-H26: 1.090
C5-H27: 1.091
C5-H28: 1.094
C6-H29: 1.095
C7-H30: 1.091
C7-H31: 1.088
C8-H32: 1.098
C9-H33: 1.097
C10-H34: 1.092
C10-H35: 1.095
C11-H36: 1.094
C11-H37: 1.091
C12-H38: 1.094
C12-H39: 1.091
C13-H40: 1.092
C13-H41: 1.095
C14-H42: 1.097
C15-H43: 1.091
C15-H44: 1.091
C16-H45: 1.098
C19-H46: 1.081
C21-H47: 1.082

angle: value (degrees)
O1-C2-N3: 124.7
O1-C2-C17: 122.1
N3-C2-C17: 113.2
C2-N3-C4: 121.4
N3-C4-C5: 113.4
C4-C5-C6: 113.9
C5-C6-C7: 118.1
C5-C6-C16: 119.8
C7-C6-C16: 85.1
C6-C7-C8: 86.3
C7-C8-C9: 139.8
C7-C8-C16: 87.1
C9-C8-C16: 101.0
C8-C9-C10: 123.9